# Computed enthalpies of isomers (isolated molecules, 298.15 K)

## C13H15ClF3N3O3S (±4 kJ/mol)

isomer: relative enthalpy (kJ/mol)
CN(CCl)c1cc(O[C@]2(N(C)C)S[C@@H]2C=O)cnc1OC(F)(F)F: 181.4
COCO[C@H]1C[C@H](Cl)[C@@H](NC(=O)Nc2cncc(C(F)(F)F)c2)S1: 0.0

## C10H12N2O (±1 kJ/mol)

N[C@H]1NC(=O)[C@H]1Cc1ccccc1: 5.3
N[C@H]1NC(=O)[C@@H]1Cc1ccccc1: 0.0

## C12H9ClF2O (±1.1 kJ/mol)

C=C/C=C(\C(=O)C(F)F)c1ccc(Cl)cc1: 12.7
C=C/C=C(/C(=O)C(F)F)c1ccc(Cl)cc1: 0.0

## C13H16ClF3N4O (±1.3 kJ/mol)

FC(F)(F)O[C@H](c1cncnn1)[C@@]12CCC[C@H]1NCC[C@H]2Cl: 20.0
FC(F)(F)O[C@H](c1cncnn1)[C@]12CCC[C@@H]1NCC[C@@H]2Cl: 12.8
FC(F)(F)O[C@H](c1cncnn1)[C@]12CCC[C@@H]1NCC[C@H]2Cl: 12.6
FC(F)(F)O[C@H](c1cncnn1)[C@]12CCC[C@H]1NCC[C@@H]2Cl: 0.0